Geometry of CS(=O)(=O)[C@H]1CC[C@@H](O)C[C@@H]1C(=O)O, C8H14O5S, computed (isolated molecules, Å, at the energy minimum)

Rotational constants (GHz): 0.818, 0.562, 0.403

28
CS(=O)(=O)[C@H]1CC[C@@H](O)C[C@@H]1C(=O)O C8H14O5S
O -0.182 -2.621 -1.609
O 1.824 1.976 0.183
H 0.435 -2.751 -2.332
H -1.912 -1.097 -0.373
H 1.208 -3.253 -0.214
H 0.085 -2.213 1.655
H 0.101 0.390 1.387
H 0.116 3.010 1.381
O -1.162 2.302 -1.030
H -1.162 2.371 2.477
C -1.317 -1.011 0.536
H 2.025 -1.048 0.380
H -2.014 -0.914 1.364
C 0.559 -2.396 -0.415
H 2.103 -1.231 -1.369
S -1.483 1.713 0.242
C 1.417 -1.143 -0.524
H 2.597 2.228 -1.939
C 1.491 1.302 -0.761
H 0.021 0.058 -1.642
C -0.945 2.817 1.509
C -0.441 0.237 0.449
C 0.559 0.121 -0.698
O -2.842 1.353 0.533
H -1.085 -3.145 0.726
O 1.990 1.479 -1.993
H -1.532 3.722 1.370
C -0.454 -2.257 0.706